Geometry and vibrations of O=C1NC(=O)[C@@H]([N+](=O)[O-])[C@H]1c1ccc(F)cc1, C10H7FN2O4 (calculated, gas phase, Å, at the energy minimum):

24
O=C1NC(=O)[C@@H]([N+](=O)[O-])[C@H]1c1ccc(F)cc1 C10H7FN2O4
O -0.14 2.89 0.10
C -0.77 2.02 -0.42
N -1.51 2.15 -1.59
C -2.03 0.98 -2.08
O -2.72 0.85 -3.06
C -1.56 -0.14 -1.15
N -0.49 -0.90 -1.86
O -0.52 -2.11 -1.78
O 0.36 -0.24 -2.44
C -0.98 0.59 0.08
C 0.20 -0.05 0.75
C -0.03 -0.99 1.76
C 1.03 -1.64 2.38
C 2.32 -1.33 1.99
F 3.34 -1.94 2.59
C 2.58 -0.40 1.00
C 1.51 0.24 0.38
H -1.60 3.03 -2.07
H -2.35 -0.85 -0.93
H -1.79 0.66 0.80
H -1.04 -1.23 2.06
H 0.87 -2.37 3.16
H 3.60 -0.18 0.73
H 1.71 0.97 -0.39

Harmonic vibrations (cm^-1): 32, 38, 49, 76, 127, 140, 158, 190, 235, 261, 354, 366, 412, 421, 460, 486, 531, 568, 589, 602, 636, 646, 663, 704, 728, 776, 790, 827, 832, 846, 873, 921, 950, 958, 971, 976, 1036, 1058, 1119, 1184, 1192, 1214, 1234, 1274, 1280, 1312, 1318, 1329, 1348, 1361, 1382, 1400, 1453, 1557, 1625, 1644, 1662, 1818, 1860, 3047, 3168, 3178, 3208, 3220, 3223, 3623
Zero-point energy: 105.1 kcal/mol
Entropy at 298.15 K (vibrations below 60 cm^-1 counted as 60): 493.5 J/(mol K)
Rotational constants (GHz): 0.967, 0.318, 0.279